Molecules relaxed and distorted: calculated positions (Å); atoms in the order of the SMILES, hydrogens last

CC#C[C@@H]1N[C@H]1CC#N:

Relaxed:
atom x y z
C1 2.717 -0.542 -2.431
C2 1.837 -0.171 -1.328
C3 1.106 0.146 -0.422
C4 0.244 0.509 0.672
N5 0.159 -0.384 1.852
C6 -0.977 -0.290 0.937
C7 -2.198 0.364 1.533
C8 -3.076 0.917 0.500
N9 -3.757 1.344 -0.330
H10 3.288 0.322 -2.766
H11 3.418 -1.314 -2.121
H12 2.142 -0.919 -3.274
H13 0.224 1.559 0.930
H14 0.688 -1.226 1.655
H15 -1.162 -1.118 0.266
H16 -1.887 1.161 2.206
H17 -2.762 -0.359 2.121

0.717 eV higher:
atom x y z
C1 2.740 -0.493 -2.419
C2 1.834 -0.229 -1.336
C3 1.142 0.149 -0.389
C4 0.265 0.484 0.619
N5 0.122 -0.438 1.904
C6 -0.954 -0.242 0.973
C7 -2.178 0.418 1.521
C8 -3.077 0.954 0.454
N9 -3.738 1.347 -0.363
H10 3.275 0.321 -2.731
H11 3.434 -1.295 -2.115
H12 2.151 -0.924 -3.271
H13 0.282 1.493 0.936
H14 0.722 -1.268 1.703
H15 -1.132 -1.136 0.219
H16 -1.857 1.164 2.224
H17 -2.732 -0.369 2.083

C=C[C@@H](F)CC(C)=O:

Relaxed:
atom x y z
C1 -1.637 2.429 -0.344
C2 -0.734 1.511 -0.682
C3 0.480 1.196 0.130
F4 0.565 2.060 1.217
C5 0.471 -0.217 0.683
C6 0.647 -1.283 -0.375
C7 0.522 -2.709 0.092
O8 0.884 -1.002 -1.530
H9 -2.498 2.608 -0.970
H10 -1.527 3.021 0.552
H11 -0.838 0.929 -1.588
H12 1.377 1.348 -0.472
H13 -0.455 -0.398 1.232
H14 1.287 -0.322 1.403
H15 -0.488 -2.885 0.461
H16 0.738 -3.385 -0.729
H17 1.205 -2.894 0.921

0.230 eV higher:
atom x y z
C1 -1.648 2.432 -0.369
C2 -0.704 1.548 -0.675
C3 0.487 1.181 0.140
F4 0.578 2.039 1.195
C5 0.483 -0.206 0.657
C6 0.632 -1.289 -0.366
C7 0.503 -2.702 0.061
O8 0.895 -0.978 -1.547
H9 -2.485 2.630 -0.996
H10 -1.555 3.033 0.551
H11 -0.874 0.946 -1.549
H12 1.358 1.338 -0.475
H13 -0.421 -0.406 1.207
H14 1.289 -0.335 1.408
H15 -0.474 -2.882 0.468
H16 0.727 -3.397 -0.744
H17 1.212 -2.899 0.932

C[SiH2]C(C)(C)C:

Relaxed:
atom x y z
C1 0.053 -0.981 2.327
Si2 -0.687 -1.083 0.615
C3 -0.005 0.239 -0.543
C4 1.510 0.074 -0.691
C5 -0.664 0.084 -1.916
C6 -0.313 1.632 0.010
H7 -0.362 -1.756 2.971
H8 1.134 -1.116 2.296
H9 -0.154 -0.015 2.789
H10 -2.158 -0.920 0.698
H11 -0.406 -2.416 0.031
H12 1.903 0.830 -1.377
H13 2.025 0.197 0.263
H14 1.770 -0.906 -1.092
H15 -1.746 0.214 -1.858
H16 -0.465 -0.898 -2.347
H17 -0.274 0.837 -2.607
H18 -1.386 1.789 0.128
H19 0.061 2.397 -0.676
H20 0.162 1.797 0.977

3.747 eV higher:
atom x y z
C1 -0.051 -0.981 2.380
Si2 -0.619 -1.128 0.518
C3 -0.047 0.257 -0.514
C4 1.409 0.100 -0.575
C5 -0.682 0.187 -2.110
C6 -0.307 1.584 0.038
H7 -0.293 -1.718 2.969
H8 1.168 -1.186 2.265
H9 -0.229 -0.038 2.761
H10 -2.135 -0.876 0.793
H11 -0.464 -2.386 -0.006
H12 1.965 0.788 -1.491
H13 1.970 0.160 0.217
H14 1.839 -0.807 -1.076
H15 -1.696 0.247 -1.879
H16 -0.479 -0.888 -2.320
H17 -0.286 0.813 -2.691
H18 -1.483 1.814 0.186
H19 -0.042 2.401 -0.803
H20 0.163 1.713 0.955

C=CC[C@@H]1CC[C@H](c2ccccc2)C1:

2.746 eV higher:
atom x y z
C1 2.674 1.891 2.966
C2 1.451 2.152 2.769
C3 0.296 1.205 2.909
C4 -0.603 1.193 1.523
C5 -1.707 0.197 1.720
C6 -1.770 -0.518 0.353
C7 -0.869 0.166 -0.516
C8 -0.331 -0.751 -1.790
C9 0.398 -1.905 -1.515
C10 0.738 -2.634 -2.627
C11 0.613 -2.198 -3.911
C12 -0.222 -1.040 -4.187
C13 -0.662 -0.307 -3.013
C14 0.244 0.564 0.455
H15 2.998 0.818 3.218
H16 3.515 2.572 2.903
H17 1.148 3.285 2.467
H18 0.678 0.229 3.130
H19 -0.403 1.515 3.670
H20 -0.960 2.119 1.307
H21 -2.640 0.698 1.950
H22 -1.470 -0.566 2.549
H23 -2.798 -0.493 -0.125
H24 -1.647 -1.570 0.407
H25 -1.265 1.110 -1.002
H26 0.550 -2.259 -0.491
H27 1.350 -3.586 -2.507
H28 0.881 -2.895 -4.823
H29 -0.438 -0.664 -5.103
H30 -1.207 0.699 -3.335
H31 0.752 -0.260 0.791
H32 0.898 1.242 -0.065

Relaxed:
atom x y z
C1 2.689 1.891 2.959
C2 1.406 2.201 2.778
C3 0.273 1.229 2.879
C4 -0.525 1.112 1.584
C5 -1.728 0.153 1.695
C6 -1.854 -0.542 0.323
C7 -0.824 0.151 -0.589
C8 -0.363 -0.681 -1.754
C9 0.332 -1.877 -1.555
C10 0.751 -2.648 -2.632
C11 0.483 -2.236 -3.934
C12 -0.208 -1.050 -4.147
C13 -0.626 -0.282 -3.063
C14 0.268 0.570 0.398
H15 2.989 0.882 3.213
H16 3.469 2.632 2.865
H17 1.143 3.223 2.521
H18 0.660 0.243 3.151
H19 -0.403 1.540 3.681
H20 -0.893 2.108 1.315
H21 -2.635 0.689 1.972
H22 -1.543 -0.581 2.481
H23 -2.860 -0.488 -0.092
H24 -1.601 -1.599 0.407
H25 -1.276 1.065 -0.987
H26 0.549 -2.212 -0.548
H27 1.291 -3.568 -2.456
H28 0.811 -2.833 -4.773
H29 -0.424 -0.720 -5.153
H30 -1.162 0.643 -3.234
H31 0.842 -0.307 0.712
H32 0.970 1.290 -0.022

O=C(CBr)[C@@H](O)c1ccco1:

0.627 eV higher:
atom x y z
O1 1.258 -0.986 2.361
C2 0.463 -0.961 1.386
C3 0.543 -2.149 0.408
Br4 -1.147 -3.147 0.463
C5 -0.548 0.091 1.275
O6 -0.411 1.062 2.287
C7 -0.334 0.760 -0.131
C8 -1.146 0.862 -1.258
C9 -0.381 1.386 -2.253
C10 0.864 1.571 -1.723
O11 0.979 1.119 -0.452
H12 0.646 -1.754 -0.604
H13 1.349 -2.822 0.686
H14 -1.487 -0.347 1.194
H15 0.353 0.729 2.782
H16 -2.222 0.628 -1.265
H17 -0.634 1.710 -3.235
H18 1.783 1.959 -2.150

Relaxed:
atom x y z
O1 1.245 -0.958 2.388
C2 0.498 -0.993 1.438
C3 0.560 -2.116 0.433
Br4 -1.082 -3.150 0.521
C5 -0.514 0.132 1.220
O6 -0.383 1.087 2.235
C7 -0.329 0.709 -0.140
C8 -1.161 0.867 -1.199
C9 -0.372 1.445 -2.246
C10 0.875 1.585 -1.738
O11 0.926 1.136 -0.455
H12 0.630 -1.740 -0.582
H13 1.377 -2.782 0.677
H14 -1.514 -0.312 1.244
H15 0.345 0.783 2.796
H16 -2.205 0.610 -1.225
H17 -0.692 1.721 -3.234
H18 1.795 1.975 -2.134

C=C[C@H](CC#N)C[C@@H](C=C)CN:

4.085 eV higher:
atom x y z
C1 -0.816 -3.354 -1.012
C2 -0.565 -2.562 -0.069
C3 -0.717 -1.011 -0.251
C4 -1.233 -0.637 -1.479
C5 -2.695 -1.198 -1.702
N6 -3.793 -1.346 -1.780
C7 0.851 -0.455 -0.009
C8 0.759 1.176 0.149
C9 -0.270 1.592 1.054
C10 -1.142 2.533 0.944
C11 2.282 1.703 0.422
N12 2.647 1.225 1.712
H13 -0.570 -4.447 -0.757
H14 -1.165 -3.160 -1.928
H15 -0.113 -2.874 0.868
H16 -1.250 -0.715 0.617
H17 -0.806 -0.914 -2.340
H18 -1.271 0.452 -1.387
H19 1.156 -0.901 0.883
H20 1.403 -0.776 -0.778
H21 0.472 1.492 -0.931
H22 -0.160 1.215 2.101
H23 -1.947 2.918 1.659
H24 -1.337 2.944 -0.146
H25 2.765 1.178 -0.257
H26 2.054 2.686 0.352
H27 3.724 1.307 1.829
H28 2.098 1.900 2.447

Relaxed:
atom x y z
C1 -0.771 -3.446 -1.020
C2 -0.510 -2.550 -0.072
C3 -0.654 -1.058 -0.173
C4 -1.301 -0.590 -1.478
C5 -2.686 -1.037 -1.627
N6 -3.788 -1.370 -1.735
C7 0.724 -0.409 0.013
C8 0.726 1.121 0.091
C9 -0.262 1.622 1.102
C10 -1.219 2.513 0.846
C11 2.138 1.630 0.407
N12 2.561 1.232 1.749
H13 -0.612 -4.499 -0.839
H14 -1.164 -3.176 -1.990
H15 -0.129 -2.898 0.882
H16 -1.296 -0.726 0.649
H17 -0.724 -0.940 -2.336
H18 -1.311 0.499 -1.512
H19 1.169 -0.794 0.931
H20 1.375 -0.725 -0.807
H21 0.457 1.544 -0.881
H22 -0.174 1.211 2.103
H23 -1.905 2.843 1.613
H24 -1.342 2.936 -0.144
H25 2.832 1.185 -0.308
H26 2.158 2.714 0.254
H27 3.562 1.330 1.843
H28 2.146 1.840 2.443